Computed isomers (gas phase, 298.15 K):

**C5H9NO3 (±0.8 kJ/mol)**

isomer	ΔH relative to the lowest isomer listed (kJ/mol)
CO[C@H]1C[N@]1CC(=O)O	0.0
CO[C@H]1C[N@@]1CC(=O)O	4.0

**C8H9NO2 (±2 kJ/mol)**

isomer	ΔH relative to the lowest isomer listed (kJ/mol)
COC(=O)C=C=CCCC#N	0.0
CC(=O)OCC=C=CCC#N	1.3
C#CC/C=C/C(=O)CC(N)=O	5.0
COC(=O)CC=C=CCC#N	10.8

**C12H11N (±1 kJ/mol)**

isomer	ΔH relative to the lowest isomer listed (kJ/mol)
N#Cc1ccc(/C=C/C2CC2)cc1	0.0
N#Cc1ccc(/C=C\C2CC2)cc1	1.7

**C9H18OSi (±2 kJ/mol)**

isomer	ΔH relative to the lowest isomer listed (kJ/mol)
C[Si](C)(C)[C@H]1CCC=C1CO	0.0
COC1=CCC[C@H]1[Si](C)(C)C	17.9
C[Si](C)(C)/C(=C\CO)C1CC1	104.5
CO/C=C(/C1CC1)[Si](C)(C)C	122.9